Acidities (computed, gas phase, 298.15 K, ±2 kJ/mol):

CS(=O)(=O)c1cnccc1C(=O)O

| ion formed | atom | deprotonation enthalpy (kJ/mol) |
| --- | --- | --- |
| CS(=O)(=O)c1cnccc1C(=O)[O-] | O | 1351.6 |
| [CH2-]S(=O)(=O)c1cnccc1C(=O)O | C | 1438.6 |

CS(=O)(=O)c1cnccc1CN

| ion formed | atom | deprotonation enthalpy (kJ/mol) |
| --- | --- | --- |
| [CH2-]S(=O)(=O)c1cnccc1CN | C | 1484.6 |
| CS(=O)(=O)c1cnccc1C[NH-] | N | 1544.7 |

CS(=O)(=O)c1cnccc1CO

| ion formed | atom | deprotonation enthalpy (kJ/mol) |
| --- | --- | --- |
| [CH2-]S(=O)(=O)c1cnccc1CO | C | 1471.1 |
| CS(=O)(=O)c1cnccc1C[O-] | O | 1473.4 |

CS(=O)(=O)c1cnccc1Cc1ccccc1

| ion formed | atom | deprotonation enthalpy (kJ/mol) |
| --- | --- | --- |
| [CH2-]S(=O)(=O)c1cnccc1Cc1ccccc1 | C | 1494.7 |

CS(=O)(=O)c1cnccc1O

| ion formed | atom | deprotonation enthalpy (kJ/mol) |
| --- | --- | --- |
| CS(=O)(=O)c1cnccc1[O-] | O | 1366.1 |
| [CH2-]S(=O)(=O)c1cnccc1O | C | 1471.2 |

CS(=O)(=O)c1cnccc1S

| ion formed | atom | deprotonation enthalpy (kJ/mol) |
| --- | --- | --- |
| CS(=O)(=O)c1cnccc1[S-] | S | 1342.3 |
| [CH2-]S(=O)(=O)c1cnccc1S | C | 1477.2 |